Calculated positions (Å) and forces (eV/Å, ±0.009), distorted molecules. Atoms in the order of the SMILES, hydrogens last

# C=CCC[SiH2]C(=C)C

Energy above the relaxed shape: 2.511 eV

22
positions, forces
C 3.001 -1.597 -0.894 -0.049 -0.002 0.038
C 2.149 -1.812 0.108 0.033 0.006 -0.034
C 0.729 -1.339 0.129 -0.008 -0.016 0.020
C 0.452 -0.392 1.304 -0.031 0.057 -0.086
Si -1.298 0.277 1.315 -0.162 -0.178 -0.009
C -1.652 1.171 -0.282 7.479 3.230 5.519
C -2.468 1.017 -1.149 -9.870 -9.042 -1.019
C -0.772 2.329 -0.674 1.367 0.808 0.779
H 2.690 -1.064 -1.784 0.006 0.003 -0.006
H 4.021 -1.948 -0.854 0.016 -0.006 0.000
H 2.491 -2.347 0.989 -0.004 -0.001 -0.002
H 0.501 -0.844 -0.818 0.000 0.005 -0.008
H 0.059 -2.201 0.201 0.001 0.012 -0.006
H 1.151 0.448 1.271 0.023 0.015 -0.008
H 0.642 -0.905 2.251 -0.029 0.010 0.009
H -2.272 -0.827 1.456 -0.002 0.021 -0.032
H -1.450 1.207 2.459 -0.007 0.040 -0.089
H -3.291 -0.069 -0.795 1.819 2.689 -1.160
H -2.880 1.262 -2.007 -0.791 2.198 -3.921
H -0.812 3.120 0.077 0.080 0.094 -0.026
H 0.272 2.018 -0.750 0.095 0.087 -0.034
H -1.074 2.751 -1.633 0.034 -0.030 0.077

# C=C[C@@H]1C=C(C2CCC2)C1

Energy above the relaxed shape: 2.731 eV

24
positions, forces
C -1.137 4.118 -0.960 0.641 -2.615 2.782
C -0.890 2.873 -0.313 -1.519 3.833 -4.641
C -0.562 1.650 -1.051 3.689 0.995 -2.506
C -1.270 0.365 -0.848 -5.867 2.634 -2.527
C -0.359 -0.251 -0.190 3.670 0.305 -0.676
C -0.181 -1.587 0.245 -2.676 -0.502 1.115
C 0.368 -1.718 1.650 -4.752 -0.865 4.132
C 1.020 -2.943 1.269 4.677 -5.258 0.017
C 0.895 -2.483 -0.188 5.134 1.453 -1.288
C 0.707 0.927 -0.382 -2.620 -2.845 -2.421
H -0.891 4.349 -1.969 0.107 -0.366 -0.715
H -1.502 4.967 -0.384 0.158 -0.267 0.054
H -1.188 2.774 0.658 -0.533 -0.192 2.575
H -0.246 1.931 -2.188 -1.101 -0.672 2.422
H -2.387 0.255 -1.216 2.364 -0.535 1.037
H -1.133 -2.128 0.103 0.130 0.169 0.452
H 1.001 -0.953 1.933 1.546 1.567 0.177
H -0.368 -1.843 2.601 1.228 0.530 -2.240
H 2.127 -3.181 1.747 -2.453 0.854 -1.365
H 0.575 -4.003 1.351 -0.274 1.976 0.383
H 1.865 -1.825 -0.483 -1.961 -1.247 0.766
H 0.824 -3.141 -1.020 -0.595 -0.765 -0.453
H 1.534 0.664 -1.048 -0.212 0.177 0.061
H 1.019 1.265 0.513 1.222 1.635 2.859

# O=C(/C=C\C1CC1)CS

Energy above the relaxed shape: 3.171 eV

19
positions, forces
O -0.997 -0.730 -1.572 -0.862 4.076 3.185
C -1.417 0.269 -0.772 -1.448 -7.282 -7.282
C -0.697 0.741 0.290 -5.918 3.616 1.991
C 0.443 0.561 0.762 7.842 -5.211 -2.087
C 1.568 -0.465 0.079 -5.317 2.681 0.469
C 2.914 0.026 0.157 2.390 2.818 0.513
C 2.459 -1.135 0.999 0.651 2.098 2.182
C -2.908 0.576 -1.135 3.634 3.704 10.440
S -4.039 -0.050 0.151 0.527 -0.625 -0.925
H -1.356 1.340 0.952 0.322 0.181 -0.493
H 0.875 1.012 1.571 0.468 1.208 2.158
H 1.197 -0.991 -0.794 0.108 0.238 0.141
H 3.188 1.076 0.670 -0.866 -2.620 -1.173
H 3.496 -0.176 -0.720 0.497 -0.001 -0.054
H 2.810 -2.051 0.678 0.625 -1.845 0.115
H 2.410 -0.816 2.068 -0.052 -1.076 -0.931
H -3.106 0.390 -2.008 -2.004 -2.970 -8.958
H -2.999 1.644 -1.066 -0.301 0.835 0.270
H -3.772 -1.318 -0.239 -0.294 0.178 0.437